## Deprotonation enthalpies of CS(=O)c1cc(=O)c2ccccc2o1, computed (isolated molecules, 298.15 K, machine-learned potential, ±0.6 kcal/mol)

ion formed: atom; deprotonation enthalpy (kcal/mol)
- [CH2-]S(=O)c1cc(=O)c2ccccc2o1: C; 359.2